Heats of reaction, computed (isolated molecules, 298.15 K, machine-learned potential, ±0.03 eV)

{"reaction": "O=[N+]([O-])c1oc(F)nc1F + O (water) ⇌ Fc1coc(F)n1 + O[N+](=O)[O-] (nitric acid)", "type": "reverse of the nitration of the aromatic ring with nitric acid", "delta_h_ev": 0.814, "gibbs_energy_of_reaction_ev": 0.764, "log10_k": -12.9}
{"reaction": "Fc1nc(F)c(Cl)o1 + Cl (hydrogen chloride) ⇌ Fc1coc(F)n1 + ClCl (chlorine)", "type": "reverse of the chlorination of the aromatic ring", "delta_h_ev": 0.993, "gibbs_energy_of_reaction_ev": 0.978, "log10_k": -16.5}
{"reaction": "C#Cc1cnc(S(C)=O)nc1 + O (water) ⇌ C#Cc1cnc(SC)nc1 + OO (hydrogen peroxide)", "type": "reverse of the oxidation of the sulfur atom with hydrogen peroxide", "delta_h_ev": 1.847, "gibbs_energy_of_reaction_ev": 1.795, "log10_k": -30.3}
{"reaction": "C#Cc1cnc(SC)nc1[N+](=O)[O-] + O (water) ⇌ C#Cc1cnc(SC)nc1 + O[N+](=O)[O-] (nitric acid)", "type": "reverse of the nitration of the aromatic ring with nitric acid", "delta_h_ev": 1.018, "gibbs_energy_of_reaction_ev": 0.970, "log10_k": -16.4}
{"reaction": "C=Cc1cnc(SC)nc1 ⇌ C#Cc1cnc(SC)nc1 + [H][H] (hydrogen)", "type": "reverse of the hydrogenation of the C#C bond to C=C", "delta_h_ev": 1.786, "gibbs_energy_of_reaction_ev": 1.405, "log10_k": -23.8}
{"reaction": "C#Cc1cnc(SCCl)nc1 + Cl (hydrogen chloride) ⇌ C#Cc1cnc(SC)nc1 + ClCl (chlorine)", "type": "reverse of the chlorination of a saturated carbon", "delta_h_ev": 1.109, "gibbs_energy_of_reaction_ev": 1.078, "log10_k": -18.2}
{"reaction": "CC(=O)OCCCc1cccc(C(=O)O)c1 ⇌ CC(=O)OCC=Cc1cccc(C(=O)O)c1 + [H][H] (hydrogen)", "type": "reverse of the hydrogenation of the C=C bond", "delta_h_ev": 1.200, "gibbs_energy_of_reaction_ev": 0.800, "log10_k": -13.5}
{"reaction": "CC(=O)OCCC(O)c1cccc(C(=O)O)c1 ⇌ CC(=O)OCC=Cc1cccc(C(=O)O)c1 + O (water)", "type": "reverse of the addition of water to the C=C bond", "delta_h_ev": 0.428, "gibbs_energy_of_reaction_ev": -0.113, "log10_k": 1.9}
{"reaction": "CC(=O)OCC=Cc1cc(C(=O)O)ccc1Cl + Cl (hydrogen chloride) ⇌ CC(=O)OCC=Cc1cccc(C(=O)O)c1 + ClCl (chlorine)", "type": "reverse of the chlorination of the aromatic ring", "delta_h_ev": 1.239, "gibbs_energy_of_reaction_ev": 1.206, "log10_k": -20.4}
{"reaction": "CC(=O)OCC=Cc1cc(C(=O)O)ccc1[N+](=O)[O-] + O (water) ⇌ CC(=O)OCC=Cc1cccc(C(=O)O)c1 + O[N+](=O)[O-] (nitric acid)", "type": "reverse of the nitration of the aromatic ring with nitric acid", "delta_h_ev": 1.091, "gibbs_energy_of_reaction_ev": 1.019, "log10_k": -17.2}
{"reaction": "N#CC(CC(=O)O)c1ccc(F)cc1 + O (water) ⇌ N#CC(CC=O)c1ccc(F)cc1 + OO (hydrogen peroxide)", "type": "reverse of the oxidation of the C(=O)-H group with hydrogen peroxide", "delta_h_ev": 3.845, "gibbs_energy_of_reaction_ev": 3.780, "log10_k": -63.9}
{"reaction": "N#CC(Cl)(CC=O)c1ccc(F)cc1 + Cl (hydrogen chloride) ⇌ N#CC(CC=O)c1ccc(F)cc1 + ClCl (chlorine)", "type": "reverse of the chlorination of a saturated carbon", "delta_h_ev": 0.971, "gibbs_energy_of_reaction_ev": 0.932, "log10_k": -15.7}
{"reaction": "NC(=O)C(CC=O)c1ccc(F)cc1 ⇌ N#CC(CC=O)c1ccc(F)cc1 + O (water)", "type": "reverse of the addition of water to the C≡N bond", "delta_h_ev": 0.882, "gibbs_energy_of_reaction_ev": 0.397, "log10_k": -6.7}
{"reaction": "N#CC(c1ccc(F)cc1)C(Cl)C=O + Cl (hydrogen chloride) ⇌ N#CC(CC=O)c1ccc(F)cc1 + ClCl (chlorine)", "type": "reverse of the chlorination of a saturated carbon", "delta_h_ev": 1.095, "gibbs_energy_of_reaction_ev": 1.083, "log10_k": -18.3}
{"reaction": "C#CN1CC(C(F)(F)F)CC1Cl + Cl (hydrogen chloride) ⇌ C#CN1CCC(C(F)(F)F)C1 + ClCl (chlorine)", "type": "reverse of the chlorination of a saturated carbon", "delta_h_ev": 1.460, "gibbs_energy_of_reaction_ev": 1.439, "log10_k": -24.3}
{"reaction": "C#CN1CCC(C)C1 + FC(F)F (fluoroform) ⇌ C#CN1CCC(C(F)(F)F)C1 + C (methane)", "type": "reverse of the exchange of groups with methane", "delta_h_ev": -0.373, "gibbs_energy_of_reaction_ev": -0.279, "log10_k": 4.7}
{"reaction": "C=CN1CCC(C(F)(F)F)C1 ⇌ C#CN1CCC(C(F)(F)F)C1 + [H][H] (hydrogen)", "type": "reverse of the hydrogenation of the C#C bond to C=C", "delta_h_ev": 2.061, "gibbs_energy_of_reaction_ev": 1.666, "log10_k": -28.2}
{"reaction": "C#CN1CCC(C(F)(F)F)C1Cl + Cl (hydrogen chloride) ⇌ C#CN1CCC(C(F)(F)F)C1 + ClCl (chlorine)", "type": "reverse of the chlorination of a saturated carbon", "delta_h_ev": 1.377, "gibbs_energy_of_reaction_ev": 1.371, "log10_k": -23.2}
{"reaction": "CC(=O)O (acetic acid) + O=[N+]([O-])c1cccc(O)n1 ⇌ CC(=O)Oc1cccc([N+](=O)[O-])n1 + O (water)", "type": "reverse of the hydrolysis of the C(=O)-O bond", "delta_h_ev": 0.341, "gibbs_energy_of_reaction_ev": 0.391, "log10_k": -6.6}
{"reaction": "CC(=O)Oc1ccc(Cl)c([N+](=O)[O-])n1 + Cl (hydrogen chloride) ⇌ CC(=O)Oc1cccc([N+](=O)[O-])n1 + ClCl (chlorine)", "type": "reverse of the chlorination of the aromatic ring", "delta_h_ev": 0.969, "gibbs_energy_of_reaction_ev": 0.958, "log10_k": -16.2}
{"reaction": "O=C(CCl)Oc1cccc([N+](=O)[O-])n1 + Cl (hydrogen chloride) ⇌ CC(=O)Oc1cccc([N+](=O)[O-])n1 + ClCl (chlorine)", "type": "reverse of the chlorination of a saturated carbon", "delta_h_ev": 0.960, "gibbs_energy_of_reaction_ev": 0.920, "log10_k": -15.6}
{"reaction": "CC(=O)Oc1nc([N+](=O)[O-])ccc1Cl + Cl (hydrogen chloride) ⇌ CC(=O)Oc1cccc([N+](=O)[O-])n1 + ClCl (chlorine)", "type": "reverse of the chlorination of the aromatic ring", "delta_h_ev": 1.158, "gibbs_energy_of_reaction_ev": 1.133, "log10_k": -19.1}
{"reaction": "C=CC(C)OC(=O)CCC + CC=O (acetaldehyde) ⇌ C=CC(OC(=O)CCC)C(C)=O + C (methane)", "type": "reverse of the exchange of groups with methane", "delta_h_ev": -0.321, "gibbs_energy_of_reaction_ev": -0.227, "log10_k": 3.8}
{"reaction": "CCCC(=O)OC(C(C)=O)C(C)O ⇌ C=CC(OC(=O)CCC)C(C)=O + O (water)", "type": "reverse of the addition of water to the C=C bond", "delta_h_ev": 0.610, "gibbs_energy_of_reaction_ev": 0.103, "log10_k": -1.7}
{"reaction": "CCCC(=O)OC(CCO)C(C)=O ⇌ C=CC(OC(=O)CCC)C(C)=O + O (water)", "type": "reverse of the addition of water to the C=C bond", "delta_h_ev": 0.458, "gibbs_energy_of_reaction_ev": -0.059, "log10_k": 1.0}
{"reaction": "CCCC(=O)OC(CC)C(C)=O ⇌ C=CC(OC(=O)CCC)C(C)=O + [H][H] (hydrogen)", "type": "reverse of the hydrogenation of the C=C bond", "delta_h_ev": 1.366, "gibbs_energy_of_reaction_ev": 1.009, "log10_k": -17.1}
{"reaction": "N#CC=C=CCCO + Cl (hydrogen chloride) ⇌ N#CC=C=CCCCl + O (water)", "type": "reverse of the exchange of chlorine for hydroxyl", "delta_h_ev": -0.271, "gibbs_energy_of_reaction_ev": -0.268, "log10_k": 4.5}
{"reaction": "C=C=CC#N + CCCCl ⇌ N#CC=C=CCCCl + C (methane)", "type": "reverse of the exchange of groups with methane", "delta_h_ev": -0.172, "gibbs_energy_of_reaction_ev": -0.085, "log10_k": 1.4}
{"reaction": "N#CC=C(Br)C(Br)CCCl ⇌ N#CC=C=CCCCl + BrBr (bromine)", "type": "reverse of the addition of bromine to the C=C bond", "delta_h_ev": 1.685, "gibbs_energy_of_reaction_ev": 1.158, "log10_k": -19.6}
{"reaction": "NC(=O)C=C=CCCCl ⇌ N#CC=C=CCCCl + O (water)", "type": "reverse of the addition of water to the C≡N bond", "delta_h_ev": 0.934, "gibbs_energy_of_reaction_ev": 0.440, "log10_k": -7.4}